# Calculated bonds broken and formed (gas phase, 298.15 K, bond dissociation enthalpies in kJ/mol, from a machine-learned potential, ±1.8 kJ/mol)

CC(=O)NCCC#N + hydrogen ([H][H]) -> acetonitrile (CC#N) + N-methylacetamide (CNC(C)=O)
Broken: C-C in CC(=O)NCCC#N 326.7, H-H in hydrogen ([H][H]) 435.4
Formed: C-H in acetonitrile (CC#N) 403.1, C-H in N-methylacetamide (CNC(C)=O) 391.9
ΔH = 762.1 - 795.0 = -32.9 kJ/mol

C[SiH2][N+](=O)[O-] + hydrogen sulfide (S) -> C[SiH2]S + O=[NH+][O-]
Broken: Si-N in C[SiH2][N+](=O)[O-] 287.2, S-H in hydrogen sulfide (S) 380.5
Formed: Si-S in C[SiH2]S 380.6, N-H in O=[NH+][O-] 294.5
ΔH = 667.7 - 675.1 = -7.4 kJ/mol